**Geometry and vibrations, calculated (isolated molecules, Å, at the energy minimum)**

CP(C)COC(=O)/C=C/C=O, C7H11O3P:

22
CP(C)COC(=O)/C=C/C=O C7H11O3P
H -0.1912 -2.8854 0.6547
H 0.4629 -1.7445 1.8491
H -1.4567 2.6541 1.7326
C -1.9046 2.3338 0.8011
H -3.2537 2.8792 -0.8313
C -2.8346 3.2497 0.1208
C 0.3122 -1.9299 0.7878
O -0.5920 -0.9376 0.2563
H 0.9329 -3.1291 -1.9633
P 1.9476 -2.0048 -0.0634
H 2.2302 -2.0478 -2.4635
H 2.5913 0.0903 0.9865
H 3.3321 -0.1093 -0.6056
H -2.0746 0.8090 -0.6546
C 1.3718 -2.1456 -1.8002
C -1.6277 1.1367 0.2752
C -0.6934 0.2053 0.9530
O -3.1346 4.3383 0.5536
O -0.1107 0.4443 1.9799
H 1.6429 0.4034 -0.4813
C 2.4107 -0.2314 -0.0374
H 0.6392 -1.3787 -2.0500

Harmonic vibrations (cm^-1): 32, 55, 64, 93, 120, 147, 186, 200, 213, 230, 254, 276, 314, 318, 370, 472, 598, 666, 699, 702, 728, 740, 795, 842, 875, 906, 926, 966, 974, 1011, 1020, 1024, 1133, 1189, 1266, 1301, 1318, 1319, 1333, 1357, 1417, 1455, 1461, 1472, 1479, 1484, 1688, 1753, 1782, 2938, 3032, 3035, 3078, 3117, 3125, 3128, 3138, 3144, 3186, 3201
Zero-point energy: 4.659 eV
Entropy at 298.15 K (vibrations below 60 cm^-1 counted as 60): 481.2 J/(mol K)
Rotational constants (GHz): 2.304, 0.361, 0.354

CP(C)COC(=O)/C=C\C=O, C7H11O3P:

22
CP(C)COC(=O)/C=C\C=O C7H11O3P
O 0.6296 1.7066 -0.2601
C 2.3446 0.2252 -2.2023
P -1.9234 -0.1082 1.8462
C 1.8694 -0.2092 -1.0260
H -2.6575 -2.3987 1.6208
H -1.5276 -0.3486 -0.5738
H 1.4935 2.2682 -2.2859
H 0.2392 0.0917 2.9146
C 1.0090 0.5724 -0.1025
H -0.0908 1.4954 1.8770
O 2.6177 1.8102 -3.8993
H -0.9711 -2.2476 1.0893
H -1.3749 -2.2650 2.8199
H 2.1099 -1.2078 -0.6892
O 0.7057 -0.1877 0.9629
H -2.2135 1.2356 -0.1579
C -1.6983 -1.9291 1.8354
C -0.1560 0.4123 1.9528
C 2.1178 1.5500 -2.8246
H -3.2431 -0.2006 -0.1655
C -2.2447 0.1705 0.0633
H 2.9646 -0.4357 -2.7951

Harmonic vibrations (cm^-1): 16, 56, 67, 84, 97, 145, 192, 207, 220, 237, 261, 279, 326, 360, 376, 474, 621, 660, 674, 721, 734, 738, 790, 839, 843, 894, 919, 968, 969, 1007, 1021, 1033, 1093, 1212, 1230, 1302, 1318, 1328, 1345, 1381, 1439, 1456, 1462, 1472, 1479, 1484, 1674, 1732, 1777, 3032, 3035, 3069, 3078, 3117, 3126, 3128, 3139, 3144, 3178, 3201
Zero-point energy: 4.666 eV
Entropy at 298.15 K (vibrations below 60 cm^-1 counted as 60): 480.3 J/(mol K)
Rotational constants (GHz): 2.302, 0.401, 0.390

O=[N+]([O-])/C(Cc1ccncc1)=N/O, C7H7N3O3:

20
O=[N+]([O-])/C(Cc1ccncc1)=N/O C7H7N3O3
N -2.8701 -1.4352 0.2991
C -1.4805 0.5136 0.0805
N 2.4367 -0.4193 0.8229
C -0.6819 -1.5955 -0.6855
O 2.4681 -1.4351 0.1384
C 1.6911 0.7176 0.2309
H 0.0791 -2.2236 -1.1265
O 2.9500 -0.2814 1.9134
N 1.8951 1.8180 0.8324
H 0.6128 1.3738 -1.4358
C -0.4687 -0.2335 -0.5165
C 0.8213 0.4257 -0.9455
O 1.1699 2.8486 0.2626
C -2.6501 -0.1282 0.4656
H -2.0795 -3.2001 -0.3928
C -1.8904 -2.1420 -0.2670
H 1.4456 3.6062 0.7860
H -3.4516 0.4331 0.9280
H 1.3646 -0.2195 -1.6304
H -1.3615 1.5768 0.2401

Harmonic vibrations (cm^-1): 17, 23, 56, 79, 196, 226, 258, 302, 382, 391, 418, 450, 489, 506, 541, 626, 677, 714, 748, 773, 815, 860, 879, 888, 934, 983, 1005, 1008, 1028, 1094, 1103, 1142, 1231, 1239, 1245, 1279, 1339, 1370, 1375, 1418, 1447, 1474, 1531, 1610, 1614, 1646, 1720, 3093, 3152, 3174, 3177, 3194, 3204, 3823
Zero-point energy: 3.965 eV
Entropy at 298.15 K (vibrations below 60 cm^-1 counted as 60): 443.1 J/(mol K)
Rotational constants (GHz): 1.304, 0.576, 0.459